Calculated vibrations (gas phase, harmonic):

CO[C@H](N)c1c(O)cc(NC(C)=O)cc1C(F)(F)F, C11H13F3N2O3

Harmonic vibrations (cm^-1): 27, 36, 48, 58, 67, 89, 105, 116, 142, 149, 181, 213, 236, 255, 264, 285, 320, 330, 340, 360, 370, 438, 471, 495, 517, 526, 549, 554, 562, 606, 650, 658, 666, 689, 734, 752, 777, 800, 824, 862, 897, 923, 948, 982, 1001, 1047, 1058, 1093, 1113, 1161, 1182, 1189, 1194, 1205, 1215, 1222, 1262, 1274, 1275, 1339, 1384, 1392, 1400, 1406, 1447, 1465, 1479, 1484, 1497, 1500, 1517, 1553, 1568, 1645, 1668, 1679, 1770, 3017, 3054, 3084, 3097, 3127, 3152, 3171, 3206, 3259, 3515, 3564, 3608, 3638
Zero-point energy: 640 kJ/mol
Entropy at 298.15 K (vibrations below 60 cm^-1 counted as 60): 590.0 J/(mol K)
Rotational constants (GHz): 0.539, 0.246, 0.189

CO[C@H](N)c1cc(O)c(Oc2cc([C@H](C)F)co2)cc1NO, C14H17FN2O5

Harmonic vibrations (cm^-1): 9, 24, 34, 55, 63, 74, 108, 117, 134, 152, 159, 174, 200, 210, 240, 243, 252, 278, 304, 316, 324, 352, 362, 376, 397, 431, 446, 456, 462, 474, 491, 521, 544, 599, 625, 636, 664, 673, 702, 711, 751, 755, 770, 778, 787, 861, 873, 888, 899, 923, 947, 978, 996, 1021, 1060, 1074, 1079, 1108, 1128, 1134, 1140, 1162, 1176, 1188, 1194, 1207, 1215, 1227, 1246, 1257, 1275, 1314, 1348, 1366, 1367, 1385, 1393, 1403, 1414, 1427, 1443, 1476, 1481, 1492, 1501, 1504, 1513, 1522, 1545, 1614, 1656, 1662, 1665, 1683, 2990, 3009, 3050, 3051, 3072, 3133, 3143, 3147, 3211, 3234, 3273, 3311, 3463, 3501, 3590, 3794, 3830
Zero-point energy: 810 kJ/mol
Entropy at 298.15 K (vibrations below 60 cm^-1 counted as 60): 637.6 J/(mol K)
Rotational constants (GHz): 0.507, 0.129, 0.119